Computed proton affinities (isolated molecules, 298.15 K, machine-learned potential, ±2 kJ/mol)

NC(F)NC(=O)c1ccccc1

ion formed,atom,proton affinity (kJ/mol)
[NH3+]C(F)NC(=O)c1ccccc1,N,900.0
NC(F)NC(=[OH+])c1ccccc1,O,892.9

NC(NC(=O)c1ccccc1)C(=O)O

ion formed,atom,proton affinity (kJ/mol)
NC(NC(=[OH+])c1ccccc1)C(=O)O,O,919.2
[NH3+]C(NC(=O)c1ccccc1)C(=O)O,N,913.3

NC(NC(=O)c1ccccc1)C1CC1

ion formed,atom,proton affinity (kJ/mol)
[NH3+]C(NC(=O)c1ccccc1)C1CC1,N,958.9
NC(NC(=[OH+])c1ccccc1)C1CC1,O,955.5

NC(O)NC(=O)c1ccccc1

ion formed,atom,proton affinity (kJ/mol)
[NH3+]C(O)NC(=O)c1ccccc1,N,913.1
NC(O)NC(=[OH+])c1ccccc1,O,891.7

NC(S)NC(=O)c1ccccc1

ion formed,atom,proton affinity (kJ/mol)
[NH3+]C(S)NC(=O)c1ccccc1,N,923.8
NC(S)NC(=[OH+])c1ccccc1,O,902.7

NCC(Br)NC(=O)c1ccccc1

ion formed,atom,proton affinity (kJ/mol)
[NH3+]CC(Br)NC(=O)c1ccccc1,N,951.5
NCC(Br)NC(=[OH+])c1ccccc1,O,907.6

NCC(Cl)NC(=O)c1ccccc1

ion formed,atom,proton affinity (kJ/mol)
[NH3+]CC(Cl)NC(=O)c1ccccc1,N,951.4

NCC(F)NC(=O)c1ccccc1

ion formed,atom,proton affinity (kJ/mol)
[NH3+]CC(F)NC(=O)c1ccccc1,N,951.2
NCC(F)NC(=[OH+])c1ccccc1,O,906.4